Bonds broken and formed, computed (isolated molecules, 298.15 K, bond dissociation enthalpies in kcal/mol, ±0.6 kcal/mol)

COC(=O)CC(=O)N(C)COC(C)=O + water (O) -> CC(=O)OCN(C)C(=O)O + methyl acetate (COC(C)=O); broken C-C in COC(=O)CC(=O)N(C)COC(C)=O 82.7, O-H in water (O) 118.6; formed C-O in CC(=O)OCN(C)C(=O)O 108.2, C-H in methyl acetate (COC(C)=O) 98.5; ΔH 201.3 - 206.7 = -5.4 kcal/mol

COC(=O)CC(=O)N(C)CSC + hydrogen fluoride (F) -> CSCF + CNC(=O)CC(=O)OC; broken C-N in COC(=O)CC(=O)N(C)CSC 85.2, F-H in hydrogen fluoride (F) 136.3; formed C-F in CSCF 104.7, N-H in CNC(=O)CC(=O)OC 110.4; ΔH 221.5 - 215.1 = 6.4 kcal/mol